Bonds broken and formed, computed (isolated molecules, 298.15 K, bond dissociation enthalpies in kcal/mol, from a machine-learned potential, ±0.5 kcal/mol):

COOCc1ccc(OC)cc1 + chlorine, ClCl -> hydrogen chloride, Cl + COOCc1ccc(OC)c(Cl)c1: ΔH -27.6 kcal/mol
  broken: H-C in COOCc1ccc(OC)cc1 113.7, Cl-Cl in chlorine, ClCl 57.8
  formed: H-Cl in hydrogen chloride, Cl 103.0, C-Cl in COOCc1ccc(OC)c(Cl)c1 96.1

CC(CN)CCS + hydrogen, [H][H] -> CCCN + CCS: ΔH -8.5 kcal/mol
  broken: C-C in CC(CN)CCS 87.1, H-H in hydrogen, [H][H] 104.1
  formed: C-H in CCCN 99.1, C-H in CCS 100.6

COC(=O)COC(=O)CC(=O)O + hydrogen, [H][H] -> methane, C + O=C(O)COC(=O)CC(=O)O: ΔH -22.8 kcal/mol
  broken: C-O in COC(=O)COC(=O)CC(=O)O 89.6, H-H in hydrogen, [H][H] 104.1
  formed: C-H in methane, C 104.7, O-H in O=C(O)COC(=O)CC(=O)O 111.8